**Calculated conformers (gas phase, atoms numbered as in the SMILES, hydrogens last, ±0.004 eV)**

C[Si](C)(C)[C@@H]1CCC=C[C@@H]1Br:

conformer  shape             energy above the lowest (eV)
1          C1-Si2-C5-C6 42°  0.000
2          C1-Si2-C5-C6 87°  0.123

C[Si](C)(C)[C@@H]1CCC=C[C@H]1Br:

conformer  shape               energy above the lowest (eV)
1          C1-Si2-C5-C6 -41°   0.000
2          C1-Si2-C5-C6 -178°  0.074

C[Si](C)(C)[C@@H]1CCC=C[C@@H]1C=O:

conformer  shape                                    energy above the lowest (eV)
1          C1-Si2-C5-C6 156°; C9-C10-C11-O12 -130°  0.000
2          C1-Si2-C5-C6 173°; C9-C10-C11-O12 114°   0.003
3          C1-Si2-C5-C6 -40°; C9-C10-C11-O12 -6°    0.044
4          C1-Si2-C5-C6 -39°; C9-C10-C11-O12 137°   0.102

C[Si](C)(C)[C@@H]1CCC=C[C@@H]1F:

conformer  shape               energy above the lowest (eV)
1          C1-Si2-C5-C6 46°    0.000
2          C1-Si2-C5-C6 -154°  0.061

C[Si](C)(C)[C@@H]1CCC=C[C@H]1F:

conformer  shape               energy above the lowest (eV)
1          C1-Si2-C5-C6 -179°  0.000
2          C1-Si2-C5-C6 -39°   0.008

C[Si](C)(C)[C@@H]1CCC=C[C@@H]1Oc1ccccc1:

conformer  shape                                                         energy above the lowest (eV)
1          C1-Si2-C5-C6 -76°; C9-C10-O11-C12 77°; C10-O11-C12-C13 -178°  0.000
2          C1-Si2-C5-C6 86°; C9-C10-O11-C12 76°; C10-O11-C12-C13 179°    0.063